## Calculated effects of one substituent (gas phase, 298.15 K, ±0.5 kcal/mol)

### Bond dissociation enthalpy

| substituent | molecule | product | bond dissociation enthalpy (kcal/mol) |
| --- | --- | --- | --- |
| amino | NCC(=O)Cc1ccc(F)cc1 | N[CH]C(=O)Cc1ccc(F)cc1 + [H] | 75.9 |
| acetoxy | CC(=O)OCC(=O)Cc1ccc(F)cc1 | CC(=O)O[CH]C(=O)Cc1ccc(F)cc1 + [H] | 90.7 |
| isopropyl | CC(C)CC(=O)Cc1ccc(F)cc1 | CC(C)[CH]C(=O)Cc1ccc(F)cc1 + [H] | 92.3 |
| cyanomethyl | N#CCCC(=O)Cc1ccc(F)cc1 | N#CC[CH]C(=O)Cc1ccc(F)cc1 + [H] | 94.0 |
| 2-oxopropyl | CC(=O)CCC(=O)Cc1ccc(F)cc1 | CC(=O)C[CH]C(=O)Cc1ccc(F)cc1 + [H] | 94.1 |
| silyl | O=C(C[SiH3])Cc1ccc(F)cc1 | O=C([CH][SiH3])Cc1ccc(F)cc1 + [H] | 94.9 |
| H | CC(=O)Cc1ccc(F)cc1 | [CH2]C(=O)Cc1ccc(F)cc1 + [H] | 96.4 |

| substituent | molecule | product | bond dissociation enthalpy (kcal/mol) |
| --- | --- | --- | --- |
| aminomethyl | NCCNC(=O)C(N)c1ccccc1 | NCCN[C]=O + N[CH]c1ccccc1 | 69.9 |
| cyclopropyl | NC(C(=O)NCC1CC1)c1ccccc1 | N[CH]c1ccccc1 + O=[C]NCC1CC1 | 70.1 |
| dimethylamino | CN(C)CNC(=O)C(N)c1ccccc1 | CN(C)CN[C]=O + N[CH]c1ccccc1 | 70.1 |
| ethyl | CCCNC(=O)C(N)c1ccccc1 | CCCN[C]=O + N[CH]c1ccccc1 | 70.3 |
| amino | NCNC(=O)C(N)c1ccccc1 | NCN[C]=O + N[CH]c1ccccc1 | 70.3 |
| H | CNC(=O)C(N)c1ccccc1 | CN[C]=O + N[CH]c1ccccc1 | 70.4 |
| methyl | CCNC(=O)C(N)c1ccccc1 | CCN[C]=O + N[CH]c1ccccc1 | 70.6 |
| ethynyl | C#CCNC(=O)C(N)c1ccccc1 | C#CCN[C]=O + N[CH]c1ccccc1 | 70.7 |
| methylthio | CSCNC(=O)C(N)c1ccccc1 | CSCN[C]=O + N[CH]c1ccccc1 | 70.7 |
| acetyl | CC(=O)CNC(=O)C(N)c1ccccc1 | CC(=O)CN[C]=O + N[CH]c1ccccc1 | 70.7 |
| acetamido | CC(=O)NCNC(=O)C(N)c1ccccc1 | CC(=O)NCN[C]=O + N[CH]c1ccccc1 | 70.8 |
| methoxycarbonyl | COC(=O)CNC(=O)C(N)c1ccccc1 | COC(=O)CN[C]=O + N[CH]c1ccccc1 | 70.9 |
| phenyl | NC(C(=O)NCc1ccccc1)c1ccccc1 | N[CH]c1ccccc1 + O=[C]NCc1ccccc1 | 70.9 |
| carboxy | NC(C(=O)NCC(=O)O)c1ccccc1 | N[CH]c1ccccc1 + O=[C]NCC(=O)O | 70.9 |
| formyl | NC(C(=O)NCC=O)c1ccccc1 | N[CH]c1ccccc1 + O=[C]NCC=O | 71.1 |
| methoxy | COCNC(=O)C(N)c1ccccc1 | COCN[C]=O + N[CH]c1ccccc1 | 71.1 |
| isopropyl | CC(C)CNC(=O)C(N)c1ccccc1 | CC(C)CN[C]=O + N[CH]c1ccccc1 | 71.1 |
| vinyl | C=CCNC(=O)C(N)c1ccccc1 | C=CCN[C]=O + N[CH]c1ccccc1 | 71.1 |
| hydroxymethyl | NC(C(=O)NCCO)c1ccccc1 | N[CH]c1ccccc1 + O=[C]NCCO | 71.3 |
| fluoro | NC(C(=O)NCF)c1ccccc1 | N[CH]c1ccccc1 + O=[C]NCF | 71.4 |
| tert-butyl | CC(C)(C)CNC(=O)C(N)c1ccccc1 | CC(C)(C)CN[C]=O + N[CH]c1ccccc1 | 71.6 |
| hydroxy | NC(C(=O)NCO)c1ccccc1 | N[CH]c1ccccc1 + O=[C]NCO | 71.8 |
| acetoxy | CC(=O)OCNC(=O)C(N)c1ccccc1 | CC(=O)OCN[C]=O + N[CH]c1ccccc1 | 71.8 |
| mercapto | NC(C(=O)NCS)c1ccccc1 | N[CH]c1ccccc1 + O=[C]NCS | 71.9 |
| chloro | NC(C(=O)NCCl)c1ccccc1 | N[CH]c1ccccc1 + O=[C]NCCl | 72.2 |
| trifluoromethyl | NC(C(=O)NCC(F)(F)F)c1ccccc1 | N[CH]c1ccccc1 + O=[C]NCC(F)(F)F | 72.3 |
| carbamoyl | NC(=O)CNC(=O)C(N)c1ccccc1 | NC(=O)CN[C]=O + N[CH]c1ccccc1 | 72.4 |
| bromo | NC(C(=O)NCBr)c1ccccc1 | N[CH]c1ccccc1 + O=[C]NCBr | 72.5 |
| cyano | N#CCNC(=O)C(N)c1ccccc1 | N#CCN[C]=O + N[CH]c1ccccc1 | 72.6 |
| nitro | NC(C(=O)NC[N+](=O)[O-])c1ccccc1 | N[CH]c1ccccc1 + O=[C]NC[N+](=O)[O-] | 74.0 |
| methylsulfonyl | CS(=O)(=O)CNC(=O)C(N)c1ccccc1 | CS(=O)(=O)CN[C]=O + N[CH]c1ccccc1 | 74.5 |

### Proton affinity

| substituent | molecule | product | proton affinity (kcal/mol) |
| --- | --- | --- | --- |
| aminomethyl | NCN(B(O)O)C(=O)O | NCN(B(O)O)C(O)=[OH+] | 193.7 |
| fluoromethyl | O=C(O)N(CF)B(O)O | OB(O)N(CF)C(O)=[OH+] | 198.4 |
| hydroxy | O=C(O)N(O)B(O)O | OB(O)N(O)C(O)=[OH+] | 199.8 |
| H | O=C(O)NB(O)O | OB(O)NC(O)=[OH+] | 200.3 |
| propynyl | CC#CN(B(O)O)C(=O)O | CC#CN(B(O)O)C(O)=[OH+] | 203.4 |
| vinyl | C=CN(B(O)O)C(=O)O | C=CN(B(O)O)C(O)=[OH+] | 205.0 |
| 2-oxopropyl | CC(=O)CN(B(O)O)C(=O)O | CC(=O)CN(B(O)O)C(O)=[OH+] | 206.3 |